Conformers of CC[C@]12N[C@@H](NN)S[C@H]1[C@H](Cc1cccc(S(C)(=O)=O)c1)CS2, computed (gas phase, atoms numbered as in the SMILES, hydrogens last, ±0.004 eV)

conformer,shape,ΔE (eV)
1,C1-C2-C3-N4 -58°; N4-C5-N6-N7 60°; C5-N6-N7-H32 -144°; C9-C10-C11-C12 66°; C10-C11-C12-C13 -146°; hydrogen bond N7-H···O19 2.12 Å,0.000
2,C1-C2-C3-N4 -61°; N4-C5-N6-N7 63°; C5-N6-N7-H32 -157°; C9-C10-C11-C12 176°; C10-C11-C12-C13 -78°,0.035
3,C1-C2-C3-N4 177°; N4-C5-N6-N7 -60°; C5-N6-N7-H32 28°; C9-C10-C11-C12 176°; C10-C11-C12-C13 -79°,0.146
4,C1-C2-C3-N4 -59°; N4-C5-N6-N7 -84°; C5-N6-N7-H32 -36°; C9-C10-C11-C12 176°; C10-C11-C12-C13 -78°,0.152
5,C1-C2-C3-N4 -59°; N4-C5-N6-N7 -177°; C5-N6-N7-H32 33°; C9-C10-C11-C12 179°; C10-C11-C12-C13 104°,0.184